**Computed isomers of C6H11NO (isolated molecules, 298.15 K, from a machine-learned potential, ±0.18 kcal/mol)**

isomer	relative enthalpy (kcal/mol)
CC/C=C\NC(C)=O	0.4
CC/C=C/NC(C)=O	0.0